## Isomers, calculated (isolated molecules, 298.15 K)

### C12H17N3O (±3 kJ/mol)

isomer: enthalpy above the lowest of these (kJ/mol)
CC(=O)Nc1cnc2c(n1)CC[C@@H]2C(C)C: 0.0
O=C(Nc1ccncn1)C1CCCCCC1: 18.3
C=CC[C@@H](N)C(=O)NCc1ccc(N)cc1: 67.7
O=C(C1C[C@@H]2CCCC[C@H]2C1)n1cnnc1: 88.1
Cc1cnc(C[C@@H]2C[C@H]3CCO[C@H]3N2)nc1: 97.4
C[C@@H]1CCC[C@H](NC(=O)c2ccnnc2)C1: 107.7
N#C[C@@H]1CN[C@@H]2[C@H]1CCC[C@]2(C#N)CCO: 113.5
c1ccc(OC[C@@H]2NC[C@H]3NCC[C@@H]23)nc1: 132.6
O=C(Nc1ccnnc1)C1CCCCCC1: 139.1
c1cnc2c(n1)C[C@@H]1CCNCC[C@@H]1CO2: 146.0
C(=C/[C@@H]1CN[C@H]2OCCC[C@@H]12)/c1cc[nH]n1: 196.4
O/N=C\[C@@H](CC1CCCC1)c1ccncn1: 234.8

### C12H11NOS (±1 kJ/mol)

CS/C=C\[C@@H](C=O)c1ccc(C#N)cc1: 0.0
CS/C=C/[C@@H](C=O)c1ccc(C#N)cc1: 1.5

### C5H11NOS (±0.8 kJ/mol)

C[S@@](=O)C/C=C\CN: 0.0
C[S@@](=O)C/C=C/CN: 4.1

### C3H7ClOS (±0.7 kJ/mol)

C[C@@H](Cl)[S@](C)=O: 0.0
C[C@@H](Cl)[S@@](C)=O: 3.0

### C13H16 (±1 kJ/mol)

C#CC[C@H]1C=C[C@@H](C2CCC2)C=C1: 0.0
C#CC[C@H]1C=C[C@H](C2CCC2)C=C1: 0.0

### C5H6O (±1.2 kJ/mol)

O=CC1=CCC1: 0.0
C#C/C=C\CO: 71.3
C=CC#CCO: 74.1
C#C[C@@H]1O[C@@H]1C: 113.9
O[C@H]1[C@H]2C=C[C@@H]12: 130.3

### C14H16N6O3 (±1.4 kJ/mol)

CC(C)(C)[C@@]1(C#N)c2nc(O)cnc2CC[C@@H]1Oc1nnno1: 0.0
CC(C)(C)[C@@]1(C#N)c2nc(O)cnc2CC[C@H]1Oc1nnno1: 3.4

### C14H21BrF4N4O (±1.4 kJ/mol)

N[C@@H](NO)[C@@]1(C#CBr)C[C@H](N[C@H]2CC[C@@H](F)CC2)[C@H](C(F)(F)F)N1: 0.0
N[C@@H](NO)[C@@]1(C#CBr)C[C@H](N[C@H]2CC[C@H](F)CC2)[C@H](C(F)(F)F)N1: 0.6
N[C@@H](NO)[C@]1(C#CBr)C[C@@H](N[C@H]2CC[C@@H](F)CC2)[C@H](C(F)(F)F)N1: 3.9